Calculated hydrolysis of the C(=O)-O bond with O by substituent (isolated molecules, 298.15 K, machine-learned potential, ±3 kJ/mol):

substituent	molecule	product	reaction enthalpy (kJ/mol)
formyl	O=CCOC(=O)C(O)Cc1ccccc1	O=C(O)C(O)Cc1ccccc1 + O=CCO	4.5
mercapto	O=C(OCS)C(O)Cc1ccccc1	O=C(O)C(O)Cc1ccccc1 + OCS	8.8
trifluoromethyl	O=C(OCC(F)(F)F)C(O)Cc1ccccc1	O=C(O)C(O)Cc1ccccc1 + OCC(F)(F)F	10.4
carbamoyl	NC(=O)COC(=O)C(O)Cc1ccccc1	NC(=O)CO + O=C(O)C(O)Cc1ccccc1	13.7
acetamido	CC(=O)NCOC(=O)C(O)Cc1ccccc1	CC(=O)NCO + O=C(O)C(O)Cc1ccccc1	14.1
aminomethyl	NCCOC(=O)C(O)Cc1ccccc1	NCCO + O=C(O)C(O)Cc1ccccc1	15.0
methyl	CCOC(=O)C(O)Cc1ccccc1	CCO + O=C(O)C(O)Cc1ccccc1	24.3
isopropyl	CC(C)COC(=O)C(O)Cc1ccccc1	CC(C)CO + O=C(O)C(O)Cc1ccccc1	26.3